Geometry of C=C(C)[C@H]1C(=O)OC[C@@H]1c1ccc(C)cc1, C14H16O2, calculated (gas phase, Å, at the energy minimum)

32
C14H16O2
C 2.2811 1.6641 0.3872
H 3.5228 3.4222 1.9939
H -0.5173 -0.2592 2.2003
O -0.9156 -3.4751 -0.0048
C -1.4592 -1.2412 -0.5101
H -1.7165 -1.8749 -3.2326
H 0.5296 1.6759 3.2697
H -0.0675 -2.4792 1.5927
C 0.8586 1.3714 2.2844
C 0.2686 0.2711 1.6768
H 3.0681 2.2009 -0.1269
H -1.9409 -0.8634 0.3975
H 0.5482 -1.5025 -1.2197
H -2.9867 0.9578 -0.5025
C 0.6790 -0.1528 0.4118
C 2.4845 3.2985 2.2958
C 1.8724 2.0887 1.6489
H -1.8703 -0.2118 -3.8107
C -2.6608 0.6660 -1.4913
C -1.4319 -0.8400 -3.0391
C 1.6934 0.5603 -0.2215
H -2.9841 1.2753 -2.3237
H 2.0305 0.2471 -1.2016
C -1.8570 -2.7098 -0.6138
C 0.0520 -1.3394 -0.2606
H 2.4499 3.2224 3.3810
C 0.1245 -2.6433 0.5315
H 1.9465 4.2032 2.0098
H 1.0664 -3.1711 0.4137
C -1.8952 -0.4096 -1.6794
H -0.3459 -0.7726 -3.1280
O -2.8273 -3.1791 -1.1286

Rotational constants (GHz): 1.045, 0.307, 0.274